**Computed electron affinities of radicals (isolated molecules, 298.15 K, from a machine-learned potential, ±1.9 kJ/mol)**

radical            anion               electron affinity (kJ/mol)
[C]#CCC=CC=CN      [C-]#CCC=CC=CN      302
C#CCC=CC=C[NH]     C#CCC=CC=C[NH-]     146
[C]#CCC=CC=CN(C)C  [C-]#CCC=CC=CN(C)C  281